# Calculated bond dissociation enthalpies (gas phase, 298.15 K, ±0.5 kcal/mol)

## CS(=O)(=O)c1ccnc(C=O)c1

bond: radicals formed; bond dissociation enthalpy (kcal/mol)
C-S: [CH3] (methyl radical) + O=Cc1cc([S](=O)=O)ccn1; 72.5
C-S: C[S](=O)=O + O=Cc1c[c]ccn1; 79.2
C-C: CS(=O)(=O)c1c[c]ncc1 + [CH]=O (formyl radical); 93.3
C-H: [CH2]S(=O)(=O)c1ccnc(C=O)c1 + [H] (hydrogen atom); 104.5
C-H: CS(=O)(=O)c1[c]cnc(C=O)c1 + [H] (hydrogen atom); 115.4
C-H: CS(=O)(=O)c1c[c]nc(C=O)c1 + [H] (hydrogen atom); 108.7
C-H: CS(=O)(=O)c1ccnc([C]=O)c1 + [H] (hydrogen atom); 93.7
C-H: CS(=O)(=O)c1[c]c(C=O)ncc1 + [H] (hydrogen atom); 116.2

## CS(=O)(=O)c1ccnc(Cl)c1

C-S: [CH3] (methyl radical) + O=[S](=O)c1ccnc(Cl)c1; 72.5
C-S: C[S](=O)=O + Clc1c[c]ccn1; 79.6
C-Cl: CS(=O)(=O)c1c[c]ncc1 + [Cl] (chlorine atom); 92.4
C-H: [CH2]S(=O)(=O)c1ccnc(Cl)c1 + [H] (hydrogen atom); 104.6
C-H: CS(=O)(=O)c1[c]cnc(Cl)c1 + [H] (hydrogen atom); 115.9
C-H: CS(=O)(=O)c1c[c]nc(Cl)c1 + [H] (hydrogen atom); 108.9
C-H: CS(=O)(=O)c1[c]c(Cl)ncc1 + [H] (hydrogen atom); 115.9

## CS(=O)(=O)c1ccnc(F)c1

C-S: [CH3] (methyl radical) + O=[S](=O)c1ccnc(F)c1; 72.6
C-S: C[S](=O)=O + Fc1c[c]ccn1; 79.8
C-F: CS(=O)(=O)c1c[c]ncc1 + [F] (fluorine atom); 125.8
C-H: [CH2]S(=O)(=O)c1ccnc(F)c1 + [H] (hydrogen atom); 104.6
C-H: CS(=O)(=O)c1[c]cnc(F)c1 + [H] (hydrogen atom); 116.4
C-H: CS(=O)(=O)c1c[c]nc(F)c1 + [H] (hydrogen atom); 109.3
C-H: CS(=O)(=O)c1[c]c(F)ncc1 + [H] (hydrogen atom); 116.5

## CS(=O)(=O)c1ccncc1

C-S: [CH3] (methyl radical) + O=[S](=O)c1ccncc1; 72.2
C-S: C[S](=O)=O + [c]1ccncc1; 80.1
C-H: [CH2]S(=O)(=O)c1ccncc1 + [H] (hydrogen atom); 104.5
C-H: CS(=O)(=O)c1[c]cncc1 + [H] (hydrogen atom); 114.8
C-H: CS(=O)(=O)c1c[c]ncc1 + [H] (hydrogen atom); 107.9

## CSc1cc(Br)ccn1

C-S: [CH3] (methyl radical) + [S]c1cc(Br)ccn1; 74.7
C-S: C[S] + Brc1c[c]ncc1; 84.6
C-Br: CSc1c[c]ccn1 + [Br] (bromine atom); 81.2
C-H: [CH2]Sc1cc(Br)ccn1 + [H] (hydrogen atom); 94.9
C-H: CSc1[c]c(Br)ccn1 + [H] (hydrogen atom); 114.8
C-H: CSc1cc(Br)[c]cn1 + [H] (hydrogen atom); 115.5
C-H: CSc1cc(Br)c[c]n1 + [H] (hydrogen atom); 107.7

## CSc1cc(C#N)ccn1

C-S: [CH3] (methyl radical) + N#Cc1ccnc([S])c1; 75.4
C-S: C[S] + N#Cc1c[c]ncc1; 85.2
C-C: CSc1c[c]ccn1 + [C]#N; 130.9
C-H: [CH2]Sc1cc(C#N)ccn1 + [H] (hydrogen atom); 95.0
C-H: CSc1[c]c(C#N)ccn1 + [H] (hydrogen atom); 115.3
C-H: CSc1cc(C#N)[c]cn1 + [H] (hydrogen atom); 116.0
C-H: CSc1cc(C#N)c[c]n1 + [H] (hydrogen atom); 108.3